Tautomers (calculated, gas phase, 298.15 K, ±1.9 kJ/mol):

tautomer A: tautomer B, ΔH (A to B) (kJ/mol), ΔG (A to B) (kJ/mol)
- O=S(=O)(CF)NC=C(O)O: O=C(O)CNS(=O)(=O)CF, -83, -84
- O=S(=O)(CO)NC=C(O)O: O=C(O)CNS(=O)(=O)CO, -73, -76
- O=S(=O)(CS)NC=C(O)O: O=C(O)CNS(=O)(=O)CS, -90, -90